**Bond lengths and angles of C#Cc1ncccc1SC, calculated (gas phase, atoms numbered as in the SMILES, hydrogens last)**

bond    length (Å)
C1#C2   1.206
C2-C3   1.435
C3:N4   1.341
N4:C5   1.332
C5:C6   1.390
C6:C7   1.386
C7:C8   1.392
C8-S9   1.766
S9-C10  1.807
C8:C3   1.407

angle      value (degrees)
C1-C2-C3   179.5
C2-C3-N4   116.0
C2-C3-C8   121.0
N4-C3-C8   123.0
C3-N4-C5   117.8
N4-C5-C6   123.6
C5-C6-C7   118.4
C6-C7-C8   119.4
C7-C8-S9   119.5
C7-C8-C3   117.7
S9-C8-C3   122.7
C8-S9-C10  100.6